Calculated deprotonation enthalpies of COc1ccc2nc(OC)[nH]c2c1 (isolated molecules, 298.15 K, ±2 kJ/mol):

{"ion_formed": "COc1ccc2nc(OC)[n-]c2c1", "atom": "N", "deprotonation_enthalpy_kj_per_mol": 1425}